# Reaction enthalpies from bond strengths, calculated (isolated molecules, 298.15 K, bond dissociation enthalpies in kJ/mol, ±2 kJ/mol)

CC(C)(C)c1nc2ccc(Br)cc2[nH]1 + [H][H] (hydrogen) → C (methane) + CC(C)c1nc2ccc(Br)cc2[nH]1: ΔH -43.0 kJ/mol
  broken: C-C in CC(C)(C)c1nc2ccc(Br)cc2[nH]1 314.8, H-H in [H][H] (hydrogen) 435.4
  formed: C-H in C (methane) 438.0, C-H in CC(C)c1nc2ccc(Br)cc2[nH]1 355.2